Calculated acidities of CC(=O)c1sncc1N (gas phase, 298.15 K, ±0.5 kcal/mol)

ion formed: atom, deprotonation enthalpy (kcal/mol)
- CC(=O)c1sncc1[NH-]: N, 348.9
- [CH2-]C(=O)c1sncc1N: C, 354.4